# Electron affinities of radicals, calculated (gas phase, 298.15 K, from a machine-learned potential, ±2 kJ/mol)

radical: anion, electron affinity (kJ/mol)
[CH2]C(=O)OOCP(C)C: [CH2-]C(=O)OOCP(C)C, 207.0
[CH2]C(=O)OOCS(C)=O: [CH2-]C(=O)OOCS(C)=O, 236.3
[CH2]S(=O)COOC(C)=O: [CH2-]S(=O)COOC(C)=O, 220.5
CC[CH]C(=O)OOC: CC[CH-]C(=O)OOC, 178.7
[CH2]C(=O)OOCCC: [CH2-]C(=O)OOCCC, 193.2